Computed conformers (isolated molecules, atoms numbered as in the SMILES, hydrogens last, from a machine-learned potential, ±0.004 eV):

C#CC/N=C\C=C\C(=O)O

conformer: shape | energy above the lowest (eV)
- 1: C2-C3-N4-C5 -73°; N4-C5-C6-C7 -178°; C6-C7-C8-O9 0°; C7-C8-O10-H17 180° | 0.000
- 2: C2-C3-N4-C5 73°; N4-C5-C6-C7 177°; C6-C7-C8-O9 180°; C7-C8-O10-H17 -180° | 0.010
- 3: C2-C3-N4-C5 180°; N4-C5-C6-C7 180°; C6-C7-C8-O9 0°; C7-C8-O10-H17 -180° | 0.043
- 4: C2-C3-N4-C5 180°; N4-C5-C6-C7 180°; C6-C7-C8-O9 180°; C7-C8-O10-H17 180° | 0.060
- 5: C2-C3-N4-C5 -97°; N4-C5-C6-C7 43°; C6-C7-C8-O9 -178°; C7-C8-O10-H17 -180° | 0.125

O=C(O)[C@H](C[C@H]1CO1)c1ccccc1

- 1: O1-C2-O3-H15 1°; O1-C2-C4-C5 26°; C2-C4-C5-C6 177°; C4-C5-C6-C7 -139°; C2-C4-C9-C10 -127° | 0.000
- 2: O1-C2-O3-H15 2°; O1-C2-C4-C5 31°; C2-C4-C5-C6 176°; C4-C5-C6-C7 95°; C2-C4-C9-C10 57° | 0.039
- 3: O1-C2-O3-H15 2°; O1-C2-C4-C5 29°; C2-C4-C5-C6 64°; C4-C5-C6-C7 90°; C2-C4-C9-C10 59° | 0.050
- 4: O1-C2-O3-H15 -1°; O1-C2-C4-C5 -136°; C2-C4-C5-C6 172°; C4-C5-C6-C7 -140°; C2-C4-C9-C10 -117° | 0.064

N#CNC(=S)Nc1cccs1

- 1: C2-N3-C4-S5 -179°; N3-C4-N6-C7 180°; C4-N6-C7-C8 -180° | 0.000
- 2: C2-N3-C4-S5 179°; N3-C4-N6-C7 180°; C4-N6-C7-C8 8° | 0.074
- 3: C2-N3-C4-S5 1°; N3-C4-N6-C7 5°; C4-N6-C7-C8 -83° | 0.097
- 4: C2-N3-C4-S5 155°; N3-C4-N6-C7 -21°; C4-N6-C7-C8 -53° | 0.139
- 5: C2-N3-C4-S5 156°; N3-C4-N6-C7 -20°; C4-N6-C7-C8 123° | 0.145

CS/C(=C/c1ccco1)C1CC1

- 1: C1-S2-C3-C4 -5°; C3-C4-C5-C6 -17°; S2-C3-C10-C11 -79° | 0.000
- 2: C1-S2-C3-C4 -120°; C3-C4-C5-C6 11°; S2-C3-C10-C11 10° | 0.047
- 3: C1-S2-C3-C4 -111°; C3-C4-C5-C6 -180°; S2-C3-C10-C11 67° | 0.074
- 4: C1-S2-C3-C4 -109°; C3-C4-C5-C6 -18°; S2-C3-C10-C11 -5° | 0.142